Conformers (computed, isolated molecules, atoms numbered as in the SMILES, hydrogens last, machine-learned potential, ±0.1 kcal/mol):

NCNS(=O)(=O)c1cccc(C(N)=O)c1:

conformer: shape | relative energy (kcal/mol)
1: H16-N1-C2-N3 -67°; N1-C2-N3-S4 -156°; C2-N3-S4-O5 49°; N3-S4-C7-C8 89°; C10-C11-C12-N13 160° | 0.00
2: H16-N1-C2-N3 54°; N1-C2-N3-S4 -155°; C2-N3-S4-O5 49°; N3-S4-C7-C8 -86°; C10-C11-C12-N13 -161° | 0.03
3: H16-N1-C2-N3 68°; N1-C2-N3-S4 164°; C2-N3-S4-O5 163°; N3-S4-C7-C8 -69°; C10-C11-C12-N13 -163° | 1.00
4: H16-N1-C2-N3 -68°; N1-C2-N3-S4 -163°; C2-N3-S4-O5 -162°; N3-S4-C7-C8 -104°; C10-C11-C12-N13 -161° | 1.01

NCNS(=O)(=O)c1cccc(C=O)c1:

1: H15-N1-C2-N3 55°; N1-C2-N3-S4 -153°; C2-N3-S4-O5 -179°; N3-S4-C7-C8 -88°; C10-C11-C12-O13 2° | 0.00
2: H15-N1-C2-N3 54°; N1-C2-N3-S4 -153°; C2-N3-S4-O5 49°; N3-S4-C7-C8 91°; C10-C11-C12-O13 -2° | 0.00
3: H15-N1-C2-N3 55°; N1-C2-N3-S4 -149°; C2-N3-S4-O5 47°; N3-S4-C7-C8 -93°; C10-C11-C12-O13 178° | 0.44
4: H15-N1-C2-N3 -74°; N1-C2-N3-S4 170°; C2-N3-S4-O5 178°; N3-S4-C7-C8 94°; C10-C11-C12-O13 -178° | 0.48
5: H15-N1-C2-N3 53°; N1-C2-N3-S4 -165°; C2-N3-S4-O5 -29°; N3-S4-C7-C8 -109°; C10-C11-C12-O13 1° | 0.87

NCNS(=O)(=O)c1cccc(CN)c1:

1: H15-N1-C2-N3 -54°; N1-C2-N3-S4 153°; C2-N3-S4-O5 178°; N3-S4-C7-C8 -90°; C10-C11-C12-N13 -40° | 0.00
2: H15-N1-C2-N3 66°; N1-C2-N3-S4 154°; C2-N3-S4-O5 179°; N3-S4-C7-C8 95°; C10-C11-C12-N13 -133° | 0.17
3: H15-N1-C2-N3 168°; N1-C2-N3-S4 169°; C2-N3-S4-O5 176°; N3-S4-C7-C8 -91°; C10-C11-C12-N13 -41° | 0.29
4: H15-N1-C2-N3 167°; N1-C2-N3-S4 171°; C2-N3-S4-O5 -51°; N3-S4-C7-C8 -91°; C10-C11-C12-N13 -92° | 0.67
5: H15-N1-C2-N3 -52°; N1-C2-N3-S4 168°; C2-N3-S4-O5 32°; N3-S4-C7-C8 -73°; C10-C11-C12-N13 -39° | 1.01

NCNS(=O)(=O)c1cccc(Cl)c1:

1: H14-N1-C2-N3 -55°; N1-C2-N3-S4 154°; C2-N3-S4-O5 -49°; N3-S4-C7-C8 -91° | 0.00
2: H14-N1-C2-N3 -66°; N1-C2-N3-S4 -153°; C2-N3-S4-O5 -179°; N3-S4-C7-C8 -88° | 0.04
3: H14-N1-C2-N3 -68°; N1-C2-N3-S4 -164°; C2-N3-S4-O5 -163°; N3-S4-C7-C8 -109° | 1.02
4: H14-N1-C2-N3 -67°; N1-C2-N3-S4 -159°; C2-N3-S4-O5 -160°; N3-S4-C7-C8 75° | 1.13

NCNS(=O)(=O)c1cccc([N+](=O)[O-])c1:

1: H16-N1-C2-N3 60°; N1-C2-N3-S4 -90°; C2-N3-S4-O5 180°; N3-S4-C7-C8 85°; C10-C11-N12-O13 -178° | 0.00
2: H16-N1-C2-N3 -55°; N1-C2-N3-S4 150°; C2-N3-S4-O5 -49°; N3-S4-C7-C8 -95°; C10-C11-N12-O13 0° | 0.19
3: H16-N1-C2-N3 -53°; N1-C2-N3-S4 164°; C2-N3-S4-O5 27°; N3-S4-C7-C8 115°; C10-C11-N12-O13 4° | 1.04
4: H16-N1-C2-N3 75°; N1-C2-N3-S4 -177°; C2-N3-S4-O5 -159°; N3-S4-C7-C8 79°; C10-C11-N12-O13 3° | 1.17
5: H16-N1-C2-N3 -53°; N1-C2-N3-S4 164°; C2-N3-S4-O5 25°; N3-S4-C7-C8 -75°; C10-C11-N12-O13 -1° | 1.22

NCc1cccc(S(=O)(=O)NCBr)c1:

1: H15-N1-C2-C3 -177°; N1-C2-C3-C4 -146°; C6-C7-S8-O9 -27°; C7-S8-N11-C12 71°; S8-N11-C12-Br13 -89° | 0.00
2: H15-N1-C2-C3 -173°; N1-C2-C3-C4 38°; C6-C7-S8-O9 -13°; C7-S8-N11-C12 -71°; S8-N11-C12-Br13 87° | 0.31
3: H15-N1-C2-C3 173°; N1-C2-C3-C4 -37°; C6-C7-S8-O9 156°; C7-S8-N11-C12 66°; S8-N11-C12-Br13 151° | 3.77
4: H15-N1-C2-C3 -171°; N1-C2-C3-C4 -133°; C6-C7-S8-O9 -16°; C7-S8-N11-C12 67°; S8-N11-C12-Br13 156° | 3.78
5: H15-N1-C2-C3 -173°; N1-C2-C3-C4 -160°; C6-C7-S8-O9 17°; C7-S8-N11-C12 -69°; S8-N11-C12-Br13 -147° | 3.82